Calculated positions (Å) and forces (eV/Å, ±0.009), distorted molecules. Atoms in the order of the SMILES, hydrogens last

N#Cc1ccc(C[C@H](C#N)CF)cc1

Energy above the relaxed shape: 10.14 eV

atom	x (Å)	y (Å)	z (Å)	Fx (eV/Å)	Fy (eV/Å)	Fz (eV/Å)
N1	-3.29	-0.71	-4.18	6.19	0.52	8.72
C2	-2.49	-0.60	-3.09	-8.72	-1.36	-11.64
C3	-1.65	-0.21	-2.17	6.90	4.41	6.19
C4	-0.12	-0.50	-2.22	-11.95	-4.62	-9.56
C5	0.69	-0.21	-1.33	6.63	-0.48	0.17
C6	0.39	0.77	-0.58	-2.97	5.41	13.93
C7	1.38	0.98	0.79	-6.95	2.60	0.78
C8	1.60	-0.03	1.85	-1.04	0.89	4.88
C9	2.24	-1.18	1.44	3.84	-11.41	-7.66
N10	2.60	-2.24	0.74	-2.68	8.55	5.96
C11	0.28	-0.47	2.57	-0.33	1.65	0.91
F12	-0.33	0.68	3.20	0.83	-1.15	-0.95
C13	-1.02	1.15	-0.07	5.61	-5.89	-13.16
C14	-1.95	0.84	-1.04	7.22	-5.15	-2.91
H15	-0.05	-1.10	-3.16	1.14	0.20	1.16
H16	1.70	-0.42	-1.53	1.43	-0.72	0.33
H17	2.21	1.17	0.41	7.28	1.61	-3.12
H18	1.10	1.98	1.32	0.08	-1.95	-1.05
H19	2.29	0.34	2.75	-1.38	0.08	-1.93
H20	-0.39	-0.85	1.87	-0.95	-0.12	-1.10
H21	0.31	-1.22	3.35	0.92	-0.02	0.20
H22	-1.43	1.53	0.64	-2.89	5.11	8.98
H23	-2.87	0.97	-1.02	-8.22	1.83	0.88

C=C[C@H](N/C=C/C(N)=O)B(O)O

Energy above the relaxed shape: 0.35 eV

atom	x (Å)	y (Å)	z (Å)	Fx (eV/Å)	Fy (eV/Å)	Fz (eV/Å)
C1	-1.69	1.80	0.81	-1.39	1.18	-1.02
C2	-1.42	0.74	1.53	0.30	0.00	0.19
C3	-0.06	0.18	1.76	0.94	-0.97	-0.95
N4	1.05	0.79	1.01	-0.49	1.00	2.16
C5	1.15	0.74	-0.33	2.29	1.52	-1.34
C6	0.46	0.00	-1.22	0.84	0.75	0.95
C7	0.88	0.05	-2.59	0.13	0.29	-1.58
N8	0.06	-0.66	-3.43	-0.87	-0.61	-0.03
O9	1.84	0.68	-3.06	-0.52	-0.43	0.75
B10	0.03	-1.43	1.60	1.06	0.19	-0.26
O11	-1.06	-2.14	1.92	-0.72	-0.20	0.13
O12	1.20	-2.08	1.26	-1.85	-0.33	0.64
H13	-2.76	2.14	0.67	1.33	-0.38	0.24
H14	-0.93	2.34	0.26	-0.10	0.00	0.09
H15	-2.22	0.23	2.02	-0.47	-0.50	0.40
H16	0.20	0.28	2.80	0.08	0.23	0.65
H17	1.44	1.63	1.48	-0.36	-1.04	-0.89
H18	2.03	1.38	-0.73	-1.56	-1.12	0.48
H19	-0.37	-0.55	-0.89	-0.86	-0.66	-0.05
H20	0.20	-0.60	-4.41	0.30	0.17	-0.25
H21	-0.83	-1.04	-3.14	0.64	0.30	0.14
H22	-0.92	-3.08	1.84	0.07	-0.30	0.02
H23	1.83	-1.43	1.02	1.20	0.90	-0.46

COc1ccc(COC(=O)OCP(C)C)cc1

Energy above the relaxed shape: 6.75 eV

atom	x (Å)	y (Å)	z (Å)	Fx (eV/Å)	Fy (eV/Å)	Fz (eV/Å)
C1	3.35	1.95	-2.77	-2.45	2.78	3.49
O2	2.02	1.55	-3.01	0.70	-0.14	-0.54
C3	1.63	0.41	-2.38	-7.71	5.21	-8.24
C4	0.20	0.10	-2.87	3.45	-4.11	7.99
C5	-0.43	-0.87	-1.94	3.71	2.53	-4.29
C6	0.32	-1.72	-1.14	-0.79	-0.08	0.84
C7	-0.23	-2.92	-0.50	-6.47	5.30	1.87
O8	-0.65	-2.51	1.02	0.42	-0.73	-0.51
C9	-1.74	-1.73	1.21	-0.68	-2.56	-16.72
O10	-2.50	-1.31	0.15	2.40	-2.63	4.36
O11	-1.66	-1.21	2.22	-2.15	5.94	11.77
C12	-2.80	-0.13	2.48	0.27	-2.64	3.83
P13	-2.12	1.44	2.49	-0.58	4.10	-2.36
C14	-1.16	1.54	0.86	-2.75	-1.02	-1.51
C15	-0.80	1.53	3.64	0.71	-4.65	2.27
C16	1.56	-1.32	-0.79	2.09	0.77	-0.70
C17	2.18	-0.20	-1.45	5.70	-5.08	7.37
H18	3.96	1.15	-2.88	2.29	-1.88	-1.00
H19	3.40	2.20	-1.61	0.22	-0.15	-2.04
H20	3.50	2.88	-3.33	0.36	-0.67	-0.03
H21	-0.34	0.60	-3.55	-1.35	1.84	-2.24
H22	-1.32	-1.16	-2.30	-3.70	-1.13	-0.46
H23	-1.28	-3.18	-0.65	0.88	-0.54	-1.63
H24	0.42	-3.58	-0.24	3.75	-4.42	1.01
H25	-3.65	-0.18	1.80	0.55	-0.64	0.03
H26	-3.11	-0.40	3.66	0.59	0.58	-3.27
H27	-0.64	2.47	0.70	-0.02	0.52	0.27
H28	-1.91	1.36	-0.07	1.72	0.46	2.34
H29	-0.44	0.74	0.81	0.39	-0.42	-0.01
H30	-0.12	0.68	3.32	-0.21	0.56	0.46
H31	-0.15	2.35	3.66	0.48	1.93	-0.07
H32	-1.11	1.21	4.71	0.37	0.90	-1.66
H33	2.19	-1.85	-0.09	-0.24	-0.25	0.08
H34	3.27	-0.06	-1.11	-1.97	0.30	-0.69

O=C(/C=C(/O)C(F)(F)F)CCF

Energy above the relaxed shape: 8.18 eV

atom	x (Å)	y (Å)	z (Å)	Fx (eV/Å)	Fy (eV/Å)	Fz (eV/Å)
O1	0.99	-0.75	0.45	-5.27	4.89	1.28
C2	-0.14	0.11	0.56	6.00	-6.78	-3.73
C3	-0.85	0.41	-0.61	6.29	-2.17	-1.18
C4	-0.29	0.35	-1.83	1.14	-1.99	-1.56
O5	-0.99	0.78	-2.83	-1.39	1.03	-4.31
C6	1.00	-0.45	-2.30	-7.89	4.48	-4.34
F7	1.99	0.09	-1.97	8.13	3.96	2.05
F8	0.95	-0.45	-3.76	0.13	0.15	1.36
F9	0.89	-1.58	-1.96	-0.27	-8.60	1.84
C10	-0.83	0.34	1.75	21.23	9.85	-0.03
C11	-0.03	-0.11	2.88	2.80	-4.73	4.30
F12	-0.55	0.06	4.30	0.17	0.22	-3.22
H13	-1.64	0.94	-0.64	-6.01	3.63	0.51
H14	-0.72	0.58	-3.83	-0.04	0.26	3.82
H15	-0.62	1.27	2.01	-1.49	5.30	0.10
H16	-1.49	-0.05	1.88	-23.05	-11.38	3.12
H17	0.24	-1.18	2.82	-1.23	0.12	0.14
H18	0.98	0.16	2.97	0.75	1.76	-0.16

CC(C)(C)/C=C/[SiH3]

Energy above the relaxed shape: 0.37 eV

atom	x (Å)	y (Å)	z (Å)	Fx (eV/Å)	Fy (eV/Å)	Fz (eV/Å)
C1	-0.98	-0.51	-1.50	-1.11	0.53	-1.82
C2	0.32	-0.36	-0.79	1.35	-0.79	0.65
C3	0.97	-1.75	-0.63	1.31	0.60	-0.12
C4	1.31	0.51	-1.54	-2.72	2.51	-0.75
C5	0.19	0.23	0.56	-1.92	0.63	2.29
C6	-0.99	0.60	1.18	2.17	-0.10	-0.24
Si7	-1.04	1.31	2.90	0.85	-0.56	0.12
H8	-1.69	-1.16	-0.99	0.22	0.11	0.00
H9	-0.82	-0.91	-2.53	-0.01	0.14	0.88
H10	-1.44	0.48	-1.66	0.11	-0.52	0.23
H11	1.95	-1.65	-0.11	-0.62	-0.06	-0.09
H12	1.21	-2.15	-1.61	-0.12	-0.18	-0.27
H13	0.36	-2.44	-0.10	-0.49	-0.40	0.40
H14	0.84	1.56	-1.68	0.64	-1.43	0.27
H15	1.45	0.15	-2.52	0.42	-0.65	-1.25
H16	2.22	0.68	-1.06	1.50	-0.08	0.96
H17	1.10	0.32	1.16	-0.21	0.00	-0.43
H18	-1.90	0.50	0.63	-0.66	-0.10	-0.41
H19	-1.57	2.67	2.94	-0.20	0.18	-0.05
H20	0.39	1.38	3.42	-0.60	-0.06	-0.22
H21	-1.83	0.44	3.82	0.08	0.21	-0.16

CC[C@H](Cl)CCOC(C)=O

Energy above the relaxed shape: 2.50 eV

atom	x (Å)	y (Å)	z (Å)	Fx (eV/Å)	Fy (eV/Å)	Fz (eV/Å)
C1	2.07	2.21	1.86	0.00	0.00	0.00
C2	1.60	0.77	1.87	0.00	0.00	0.01
C3	0.37	0.51	1.03	-0.01	0.02	0.03
Cl4	-1.03	1.44	1.69	0.01	-0.01	-0.01
C5	0.00	-0.96	0.98	0.03	0.04	-0.04
C6	-1.16	-1.29	0.08	-0.08	-0.10	0.51
O7	-0.80	-0.88	-1.25	-1.75	-0.65	-1.10
C8	-1.71	-1.14	-2.20	-5.54	-3.17	2.16
C9	-1.26	-0.65	-3.54	-0.71	-0.35	0.17
O10	-3.07	-1.87	-1.91	8.04	4.29	-1.61
H11	1.32	2.87	2.30	0.00	0.00	0.00
H12	3.00	2.33	2.42	-0.01	0.00	0.00
H13	2.25	2.55	0.84	0.01	0.00	-0.01
H14	1.41	0.44	2.90	0.00	0.00	0.00
H15	2.39	0.12	1.48	0.01	0.00	-0.01
H16	0.51	0.89	0.02	0.02	0.01	-0.01
H17	-0.23	-1.31	1.99	-0.01	-0.01	-0.02
H18	0.88	-1.51	0.64	0.02	-0.01	0.01
H19	-2.07	-0.76	0.37	0.03	-0.01	-0.10
H20	-1.37	-2.36	0.07	-0.02	0.03	-0.10
H21	-0.31	-1.12	-3.80	0.03	-0.09	0.06
H22	-1.09	0.43	-3.50	-0.05	0.01	0.08
H23	-2.01	-0.88	-4.29	0.01	0.01	-0.03